Calculated acidities (isolated molecules, 298.15 K, ±2 kJ/mol)

CN(C)c1cccc(C(=O)NCC=O)c1:

ion formed,atom,deprotonation enthalpy (kJ/mol)
CN(C)c1cccc(C(=O)[N-]CC=O)c1,N,1453
CN(C)c1cccc(C(=O)N[CH-]C=O)c1,C,1459

CN(C)c1cccc(C(=O)NCCN)c1:

ion formed,atom,deprotonation enthalpy (kJ/mol)
CN(C)c1cccc(C(=O)[N-]CCN)c1,N,1473

CN(C)c1cccc(C(=O)NCCO)c1:

ion formed,atom,deprotonation enthalpy (kJ/mol)
CN(C)c1cccc(C(=O)[N-]CCO)c1,N,1449
CN(C)c1cccc(C(=O)NCC[O-])c1,O,1505

CN(C)c1cccc(C(=O)NCCl)c1:

ion formed,atom,deprotonation enthalpy (kJ/mol)
CN(C)c1cccc(C(=O)[N-]CCl)c1,N,1440

CN(C)c1cccc(C(=O)NCF)c1:

ion formed,atom,deprotonation enthalpy (kJ/mol)
CN(C)c1cccc(C(=O)[N-]CF)c1,N,1456

CN(C)c1cccc(C(=O)NCO)c1:

ion formed,atom,deprotonation enthalpy (kJ/mol)
CN(C)c1cccc(C(=O)[N-]CO)c1,N,1460
CN(C)c1cccc(C(=O)NC[O-])c1,O,1501

CN(C)c1cccc(C(=O)NCS(C)(=O)=O)c1:

ion formed,atom,deprotonation enthalpy (kJ/mol)
CN(C)c1cccc(C(=O)[N-]CS(C)(=O)=O)c1,N,1418
[CH2-]S(=O)(=O)CNC(=O)c1cccc(N(C)C)c1,C,1503
CN(C)c1cccc(C(=O)N[CH-]S(C)(=O)=O)c1,C,1509

CNC(=O)c1cccc(Br)c1:

ion formed,atom,deprotonation enthalpy (kJ/mol)
C[N-]C(=O)c1cccc(Br)c1,N,1459

CNC(=O)c1cccc(C#N)c1:

ion formed,atom,deprotonation enthalpy (kJ/mol)
C[N-]C(=O)c1cccc(C#N)c1,N,1441

CNC(=O)c1cccc(C(=O)OC)c1:

ion formed,atom,deprotonation enthalpy (kJ/mol)
C[N-]C(=O)c1cccc(C(=O)OC)c1,N,1465

CNC(=O)c1cccc(C(C)C)c1:

ion formed,atom,deprotonation enthalpy (kJ/mol)
C[N-]C(=O)c1cccc(C(C)C)c1,N,1481

CNC(=O)c1cccc(C(F)(F)F)c1:

ion formed,atom,deprotonation enthalpy (kJ/mol)
C[N-]C(=O)c1cccc(C(F)(F)F)c1,N,1452